Computed bond dissociation enthalpies (isolated molecules, 298.15 K, some bonds left out, from a machine-learned potential, ±0.5 kcal/mol)

**[O-][O+]=COC(F)(F)F**

{"bond": "C-O", "radicals_formed": "[O]C=[O+][O-] + F[C](F)F", "bond_dissociation_enthalpy_kcal_per_mol": 38.1}
{"bond": "C-H", "radicals_formed": "[O-][O+]=[C]OC(F)(F)F + hydrogen atom, [H]", "bond_dissociation_enthalpy_kcal_per_mol": 95.7}
{"bond": "C-F", "radicals_formed": "[O-][O+]=CO[C](F)F + fluorine atom, [F]", "bond_dissociation_enthalpy_kcal_per_mol": 128.1}

**ON=Cc1ccsc1**

{"bond": "N-O", "radicals_formed": "hydroxyl radical, [OH] + [N]=Cc1ccsc1", "bond_dissociation_enthalpy_kcal_per_mol": 63.0}
{"bond": "O-H", "radicals_formed": "[O]N=Cc1ccsc1 + hydrogen atom, [H]", "bond_dissociation_enthalpy_kcal_per_mol": 83.2}
{"bond": "C-H", "radicals_formed": "ON=[C]c1ccsc1 + hydrogen atom, [H]", "bond_dissociation_enthalpy_kcal_per_mol": 105.3}
{"bond": "C-C", "radicals_formed": "[CH]=NO + [c]1ccsc1", "bond_dissociation_enthalpy_kcal_per_mol": 115.2}
{"bond": "C-H", "radicals_formed": "ON=Cc1[c]csc1 + hydrogen atom, [H]", "bond_dissociation_enthalpy_kcal_per_mol": 116.5}
{"bond": "C-H", "radicals_formed": "ON=Cc1c[c]sc1 + hydrogen atom, [H]", "bond_dissociation_enthalpy_kcal_per_mol": 117.8}
{"bond": "C-H", "radicals_formed": "ON=Cc1[c]scc1 + hydrogen atom, [H]", "bond_dissociation_enthalpy_kcal_per_mol": 118.3}

**CC=CCOOC**

{"bond": "O-O", "radicals_formed": "CC=CC[O] + methoxy radical, C[O]", "bond_dissociation_enthalpy_kcal_per_mol": 38.9}
{"bond": "C-O", "radicals_formed": "[CH2]C=CC + CO[O]", "bond_dissociation_enthalpy_kcal_per_mol": 53.9}
{"bond": "C-O", "radicals_formed": "CC=CCO[O] + methyl radical, [CH3]", "bond_dissociation_enthalpy_kcal_per_mol": 67.0}
{"bond": "C-H", "radicals_formed": "[CH2]C=CCOOC + hydrogen atom, [H]", "bond_dissociation_enthalpy_kcal_per_mol": 87.3}
{"bond": "C-C", "radicals_formed": "methyl radical, [CH3] + [CH]=CCOOC", "bond_dissociation_enthalpy_kcal_per_mol": 102.4}
{"bond": "C-H", "radicals_formed": "C[C]=CCOOC + hydrogen atom, [H]", "bond_dissociation_enthalpy_kcal_per_mol": 108.6}
{"bond": "C-H", "radicals_formed": "CC=[C]COOC + hydrogen atom, [H]", "bond_dissociation_enthalpy_kcal_per_mol": 109.9}